**Heats of reaction, computed (gas phase, 298.15 K, ±0.03 eV)**

reaction	type	ΔH (eV)	ΔG (eV)
CC(CCCl)OC(=O)CC(F)(F)F + methane, C → CC(C)OC(=O)CC(F)(F)F + chloroethane, CCCl	exchange of groups with methane	0.120	-0.006
CC(CCCl)OC(=O)CC(F)(F)F → C=CC(C)OC(=O)CC(F)(F)F + hydrogen chloride, Cl	loss of hydrogen chloride	0.715	0.223
CC(CCCl)OC(=O)CC(F)(F)F + chlorine, ClCl → CC(CC(Cl)Cl)OC(=O)CC(F)(F)F + hydrogen chloride, Cl	chlorination of a saturated carbon	-1.176	-1.139
CC(CCCl)OC(=O)CC(F)(F)F + chlorine, ClCl → O=C(CC(F)(F)F)OC(CCl)CCCl + hydrogen chloride, Cl	chlorination of a saturated carbon	-1.154	-1.127
CC(CCCl)OC(=O)CC(F)(F)F + water, O → CC(O)CCCl + O=C(O)CC(F)(F)F	hydrolysis of the C(=O)-O bond	0.196	0.087
CC(CCCl)OC(=O)CC(F)(F)F + water, O → CC(CCO)OC(=O)CC(F)(F)F + hydrogen chloride, Cl	exchange of chlorine for hydroxyl	0.300	0.304
CC(CCCl)OC(=O)CC(F)(F)F + methane, C → CC(CCCl)OC=O + CCC(F)(F)F	exchange of groups with methane	0.196	0.074